## Electron affinities of radicals (computed, gas phase, 298.15 K, ±0.7 kcal/mol)

| radical | anion | electron affinity (kcal/mol) |
| --- | --- | --- |
| [CH2]S(=O)(=O)c1ccccc1C(N)F | [CH2-]S(=O)(=O)c1ccccc1C(N)F | 59.3 |
| [CH2]S(=O)(=O)c1ccccc1NC(=O)C1CCOC1 | [CH2-]S(=O)(=O)c1ccccc1NC(=O)C1CCOC1 | 63.3 |
| CS(=O)(=O)c1ccccc1[N]C(=O)C1CCOC1 | CS(=O)(=O)c1ccccc1[N-]C(=O)C1CCOC1 | 78.9 |
| CS(=O)(=O)c1ccccc1NC(=O)[C]1CCOC1 | CS(=O)(=O)c1ccccc1NC(=O)[C-]1CCOC1 | 48.9 |
| [CH2]S(=O)(=O)c1ccccc1NS(=O)(=O)C1CCc2ccccc2C1 | [CH2-]S(=O)(=O)c1ccccc1NS(=O)(=O)C1CCc2ccccc2C1 | 70.6 |
| CS(=O)(=O)c1ccccc1[N]S(=O)(=O)C1CCc2ccccc2C1 | CS(=O)(=O)c1ccccc1[N-]S(=O)(=O)C1CCc2ccccc2C1 | 86.5 |
| CS(=O)(=O)c1ccccc1NS(=O)(=O)[C]1CCc2ccccc2C1 | CS(=O)(=O)c1ccccc1NS(=O)(=O)[C-]1CCc2ccccc2C1 | 57.7 |
| [CH2]S(=O)(=O)c1ccn(Cc2cnc[nH]2)n1 | [CH2-]S(=O)(=O)c1ccn(Cc2cnc[nH]2)n1 | 58.6 |
| CS(=O)(=O)c1ccn(CC2=CN=C[N]2)n1 | CS(=O)(=O)c1ccn(Cc2cnc[n-]2)n1 | 79.0 |
| [CH2]S(=O)(=O)c1cn[nH]c1 | [CH2-]S(=O)(=O)c1cn[nH]c1 | 53.3 |
| CS(=O)(=O)C1=C[N]N=C1 | CS(=O)(=O)c1cn[n-]c1 | 92.8 |
| [CH2]S(=O)(=O)c1cnc(CCO)cn1 | [CH2-]S(=O)(=O)c1cnc(CCO)cn1 | 63.2 |
| CS(=O)(=O)c1cnc(CC[O])cn1 | CS(=O)(=O)c1cnc(CC[O-])cn1 | 62.8 |
| [CH2]S(=O)(=O)c1cnc(Sc2ncc(C#N)cn2)c(F)c1 | [CH2-]S(=O)(=O)c1cnc(Sc2ncc(C#N)cn2)c(F)c1 | 69.6 |
| [CH2]S(=O)(=O)c1cnc2c(Cl)nc(C=NO)cc2n1 | [CH2-]S(=O)(=O)c1cnc2c(Cl)nc(C=NO)cc2n1 | 69.9 |
| CS(=O)(=O)c1cnc2c(Cl)nc(C=N[O])cc2n1 | CS(=O)(=O)c1cnc2c(Cl)nc(C=N[O-])cc2n1 | 64.5 |